**Electron affinities of radicals, calculated (gas phase, 298.15 K, ±2 kJ/mol)**

radical	anion	electron affinity (kJ/mol)
O=C[CH]NC(=O)OCBr	O=C[CH-]NC(=O)OCBr	199
O=CC[N]C(=O)OCBr	O=CC[N-]C(=O)OCBr	330
[S]c1cc(-c2ccccc2)ccn1	[S-]c1cc(-c2ccccc2)ccn1	259
CCOC(=O)[C](N)F	CCOC(=O)[C-](N)F	110